## Effects of one substituent (calculated, isolated molecules, 298.15 K, ±2 kJ/mol)

### Bond dissociation enthalpy

substituent	molecule	product	bond dissociation enthalpy (kJ/mol)
ethynyl	C#CC(C)(C)CC(C)C	C#C[C](C)C + [CH2]C(C)C	311
methyl	CC(C)CC(C)(C)C	[CH2]C(C)C + C[C](C)C	350
formyl	CC(C)CC(C)(C)C=O	[CH2]C(C)C + C[C](C)C=O	312
carboxy	CC(C)CC(C)(C)C(=O)O	[CH2]C(C)C + C[C](C)C(=O)O	327
acetoxy	CC(=O)OC(C)(C)CC(C)C	C[C](C)OC(C)=O + [CH2]C(C)C	363
nitro	CC(C)CC(C)(C)[N+](=O)[O-]	[CH2]C(C)C + C[C](C)[N+](=O)[O-]	347
methylsulfonyl	CC(C)CC(C)(C)S(C)(=O)=O	[CH2]C(C)C + C[C](C)S(C)(=O)=O	351
acetamido	CC(=O)NC(C)(C)CC(C)C	C[C](C)NC(C)=O + [CH2]C(C)C	344

substituent	molecule	product	bond dissociation enthalpy (kJ/mol)
chloro	ClC1CCN(C2CC2)CC1	ClC1[CH]CN(C2CC2)CC1 + [H]	416
methylthio	CSC1CCN(C2CC2)CC1	CSC1[CH]CN(C2CC2)CC1 + [H]	415
methyl	CC1CCN(C2CC2)CC1	CC1[CH]CN(C2CC2)CC1 + [H]	421
phenyl	c1ccc(C2CCN(C3CC3)CC2)cc1	[CH]1CN(C2CC2)CCC1c1ccccc1 + [H]	419
vinyl	C=CC1CCN(C2CC2)CC1	C=CC1[CH]CN(C2CC2)CC1 + [H]	421
H	C1CCN(C2CC2)CC1	[CH]1CCCN(C2CC2)C1 + [H]	420
methoxy	COC1CCN(C2CC2)CC1	COC1[CH]CN(C2CC2)CC1 + [H]	424
acetoxy	CC(=O)OC1CCN(C2CC2)CC1	CC(=O)OC1[CH]CN(C2CC2)CC1 + [H]	422

### Proton affinity

substituent	molecule	product	proton affinity (kJ/mol)
acetamido	CC(=O)Nc1cc(S)[nH]n1	CC(=O)Nc1cc(S)[nH][nH+]1	929
cyano	N#Cc1cc(S)[nH]n1	N#Cc1cc(S)[nH][nH+]1	832
phenyl	Sc1cc(-c2ccccc2)n[nH]1	Sc1cc(-c2ccccc2)[nH+][nH]1	915
methoxy	COc1cc(S)[nH]n1	COc1cc(S)[nH][nH+]1	907
methyl	Cc1cc(S)[nH]n1	Cc1cc(S)[nH][nH+]1	910
ethyl	CCc1cc(S)[nH]n1	CCc1cc(S)[nH][nH+]1	914
tert-butyl	CC(C)(C)c1cc(S)[nH]n1	CC(C)(C)c1cc(S)[nH][nH+]1	923
bromo	Sc1cc(Br)n[nH]1	Sc1cc(Br)[nH+][nH]1	875